Electron affinities of radicals (computed, isolated molecules, 298.15 K, from a machine-learned potential, ±2 kJ/mol)

radical: anion; electron affinity (kJ/mol)
O=CN1CC(S)[CH]C1=O: O=CN1CC(S)[CH-]C1=O; 256
O=CN1CC([S])CC1=O: O=CN1CC([S-])CC1=O; 277